# Proton affinities (calculated, gas phase, 298.15 K, machine-learned potential, ±0.6 kcal/mol)

## O=[N+]([O-])c1nnnn1CCO

| ion formed | atom | proton affinity (kcal/mol) |
| --- | --- | --- |
| O=[N+]([O-])c1[nH+]nnn1CCO | N | 199.4 |
| O=[N+]([O-])c1n[nH+]nn1CCO | N | 198.8 |
| O=[N+]([O-])c1nn[nH+]n1CCO | N | 189.1 |

## CC(C)(C)CC(O)Cc1ccccc1

| ion formed | atom | proton affinity (kcal/mol) |
| --- | --- | --- |
| CC(C)(C)CC([OH2+])Cc1ccccc1 | O | 202.5 |